Conformers (calculated, isolated molecules, atoms numbered as in the SMILES, hydrogens last, machine-learned potential, ±0.004 eV)

**CP(C)[C@@H]1N[C@@H]1C#N**

| conformer | shape | relative energy (eV) |
| --- | --- | --- |
| 1 | C1-P2-C4-N5 -102° | 0.000 |
| 2 | C1-P2-C4-N5 24° | 0.070 |
| 3 | C1-P2-C4-N5 168° | 0.083 |
| 4 | C1-P2-C4-N5 132° | 0.106 |

17
CP(C)[C@@H]1N[C@@H]1C#N conformer 1, 0.000 eV
C 0.0688 -2.1905 -0.6023
P 0.6796 -0.4647 -0.4684
C 1.3838 -0.5138 1.2248
C -0.9145 0.3409 -0.0796
N -1.6393 1.0579 -1.1425
C -1.0076 1.8296 -0.0659
C 0.1673 2.6236 -0.3425
N 1.0929 3.2880 -0.5454
H -0.5380 -2.2950 -1.5005
H -0.5219 -2.4862 0.2654
H 0.9227 -2.8608 -0.6934
H 0.6785 -0.9179 1.9521
H 1.6765 0.4918 1.5226
H 2.2776 -1.1366 1.2174
H -1.5772 -0.1703 0.6118
H -1.0463 1.1047 -1.9676
H -1.7030 2.2994 0.6139

17
CP(C)[C@@H]1N[C@@H]1C#N conformer 2, 0.070 eV
C 1.6127 0.0233 0.7247
P -0.1070 -0.2784 1.2776
C -0.1921 -2.0833 0.9362
C -1.0788 0.2338 -0.1978
N -0.4822 0.2229 -1.5420
C -0.9266 1.5003 -0.9643
C 0.1027 2.4700 -0.6603
N 0.8939 3.2747 -0.4080
H 1.8823 1.0695 0.8429
H 1.7606 -0.2783 -0.3112
H 2.2596 -0.5695 1.3719
H 0.4308 -2.6088 1.6589
H 0.1588 -2.3138 -0.0703
H -1.2149 -2.4393 1.0551
H -2.1120 -0.0946 -0.1265
H -1.1576 -0.0791 -2.2352
H -1.8303 1.9508 -1.3516

17
CP(C)[C@@H]1N[C@@H]1C#N conformer 3, 0.083 eV
C -1.2348 1.5176 -0.5149
P -0.3758 0.5598 0.7965
C -1.7395 -0.5633 1.2995
C 0.4909 -0.6196 -0.3007
N 1.5442 -1.4200 0.3449
C 1.9241 -0.4313 -0.6688
C 2.6725 0.7191 -0.2112
N 3.2787 1.6558 0.0933
H -1.9672 2.1764 -0.0501
H -1.7466 0.8749 -1.2329
H -0.5118 2.1404 -1.0402
H -1.3380 -1.3451 1.9425
H -2.2374 -1.0199 0.4426
H -2.4732 0.0010 1.8737
H -0.1049 -1.1134 -1.0648
H 1.5870 -2.3449 -0.0670
H 2.2317 -0.7875 -1.6422

17
CP(C)[C@@H]1N[C@@H]1C#N conformer 4, 0.106 eV
C 0.4591 0.3257 -1.9810
P 1.3876 0.2655 -0.3970
C 1.1804 -1.4919 0.0703
C 0.1654 1.1107 0.6935
N -0.1617 0.4958 1.9855
C -1.2417 0.7184 1.0177
C -1.8817 -0.4504 0.4581
N -2.4307 -1.3522 -0.0143
H 1.0382 -0.1958 -2.7422
H -0.5251 -0.1354 -1.9070
H 0.3511 1.3619 -2.3000
H 1.4725 -1.6180 1.1105
H 0.1719 -1.8732 -0.0690
H 1.8663 -2.0690 -0.5499
H 0.3024 2.1878 0.7003
H -0.2188 1.1932 2.7182
H -1.9352 1.5270 1.2063

**CP(C)[C@@H]1N[C@H]1C#N**

| conformer | shape | relative energy (eV) |
| --- | --- | --- |
| 1 | C1-P2-C4-N5 167° | 0.000 |
| 2 | C1-P2-C4-N5 37° | 0.015 |
| 3 | C1-P2-C4-N5 47° | 0.046 |

17
CP(C)[C@@H]1N[C@H]1C#N conformer 1, 0.000 eV
C -1.6621 -0.8687 0.8504
P -0.3268 0.3753 1.0323
C 0.8628 -0.5910 2.0404
C 0.4682 0.1796 -0.5965
N 1.4414 1.1891 -1.0405
C 0.1103 1.1659 -1.6552
C 0.0545 0.7484 -3.0373
N -0.0284 0.4020 -4.1373
H -1.2787 -1.8281 0.5018
H -2.1459 -1.0126 1.8157
H -2.4105 -0.5056 0.1480
H 0.4794 -0.6820 3.0559
H 1.0271 -1.5888 1.6323
H 1.8144 -0.0636 2.0858
H 0.7199 -0.8213 -0.9321
H 1.4652 1.9547 -0.3723
H -0.5907 1.9467 -1.3913

17
CP(C)[C@@H]1N[C@H]1C#N conformer 2, 0.015 eV
C 1.1590 -0.8367 -1.3275
P -0.0017 -1.4336 -0.0392
C -1.5598 -1.3816 -1.0086
C -0.2644 0.1241 0.8980
N -0.3233 1.4059 0.1767
C 0.8086 1.1397 1.0783
C 0.8717 1.8528 2.3314
N 0.8984 2.4400 3.3282
H 2.1728 -0.7859 -0.9338
H 0.8604 0.1349 -1.7207
H 1.1591 -1.5662 -2.1367
H -1.5438 -2.1792 -1.7503
H -2.4094 -1.5552 -0.3494
H -1.6804 -0.4222 -1.5119
H -0.9297 0.0191 1.7484
H -0.9770 2.0322 0.6347
H 1.7595 1.0118 0.5822

17
CP(C)[C@@H]1N[C@H]1C#N conformer 3, 0.046 eV
C 1.6153 0.6994 1.0001
P 1.3875 -0.5270 -0.3425
C 0.7422 -1.9510 0.6218
C -0.2072 0.0464 -1.0468
N -0.3495 1.4833 -1.3040
C -1.2312 0.8480 -0.3118
C -2.6174 0.6456 -0.6563
N -3.7234 0.4880 -0.9599
H 0.8391 0.6425 1.7639
H 2.5789 0.5157 1.4729
H 1.6318 1.6990 0.5686
H 0.3918 -2.7279 -0.0566
H 1.5504 -2.3707 1.2194
H -0.0745 -1.6597 1.2837
H -0.6178 -0.6226 -1.7962
H -0.8601 1.6402 -2.1660
H -1.0558 1.1508 0.7098

**CP(C)[C@@H]1N[C@H]1C(F)(F)F**

| conformer | shape | relative energy (eV) |
| --- | --- | --- |
| 1 | C1-P2-C4-N5 165°; N5-C6-C7-F8 161° | 0.000 |
| 2 | C1-P2-C4-N5 -63°; N5-C6-C7-F8 159° | 0.037 |
| 3 | C1-P2-C4-N5 -88°; N5-C6-C7-F8 156° | 0.048 |
| 4 | C1-P2-C4-N5 148°; N5-C6-C7-F8 -86° | 0.076 |

19
CP(C)[C@@H]1N[C@H]1C(F)(F)F conformer 1, 0.000 eV
C -0.0236 -1.5271 -1.6468
P 0.5533 -1.3424 0.0848
C 2.3548 -1.1558 -0.2085
C 0.1245 0.4110 0.3346
N 0.0877 0.9519 1.7094
C -1.1606 0.7074 1.0060
C -1.9489 1.9260 0.6403
F -2.8224 1.6329 -0.3351
F -1.1847 2.9260 0.2087
F -2.6579 2.3760 1.6805
H 0.3017 -2.4935 -2.0298
H -1.1118 -1.5001 -1.6747
H 0.3700 -0.7412 -2.2923
H 2.5659 -0.4173 -0.9825
H 2.8447 -0.8535 0.7157
H 2.7700 -2.1160 -0.5121
H 0.4863 1.1356 -0.3874
H 0.2377 0.2013 2.3772
H -1.7869 -0.1211 1.3119

19
CP(C)[C@@H]1N[C@H]1C(F)(F)F conformer 2, 0.037 eV
C -0.3858 -1.1606 2.3229
P 0.1839 -1.5478 0.6209
C -1.4459 -1.6247 -0.2162
C 0.6980 0.1529 0.1619
N -0.3150 1.2297 0.0966
C 0.3421 0.7816 -1.1264
C 1.3274 1.6842 -1.7989
F 2.1476 0.9956 -2.5960
F 2.0836 2.3524 -0.9181
F 0.7105 2.5972 -2.5577
H -0.8621 -2.0416 2.7510
H 0.4705 -0.9063 2.9464
H -1.0915 -0.3297 2.3206
H -1.3203 -1.8455 -1.2749
H -2.0056 -0.6979 -0.0913
H -2.0092 -2.4465 0.2250
H 1.6661 0.4383 0.5586
H 0.1004 2.1014 0.4089
H -0.2946 0.2671 -1.8334

19
CP(C)[C@@H]1N[C@H]1C(F)(F)F conformer 3, 0.048 eV
C 1.5574 0.7488 -1.9803
P 0.1054 -0.2770 -1.5251
C -1.2264 0.9746 -1.7126
C 0.2819 -0.1759 0.2893
N 1.1535 -1.2052 0.8969
C -0.2820 -1.2486 1.1388
C -0.8117 -0.8970 2.4923
F -2.0834 -0.4909 2.4216
F -0.1072 0.0841 3.0728
F -0.7775 -1.9475 3.3183
H 1.5513 0.9270 -3.0549
H 2.4679 0.2053 -1.7325
H 1.5591 1.7090 -1.4627
H -0.9840 1.9150 -1.2156
H -1.3859 1.1688 -2.7727
H -2.1554 0.5829 -1.3001
H 0.3190 0.8130 0.7378
H 1.6225 -0.8062 1.7037
H -0.8042 -2.0802 0.6852

19
CP(C)[C@@H]1N[C@H]1C(F)(F)F conformer 4, 0.076 eV
C -2.1331 -0.6857 0.7665
P -1.3587 0.9789 0.6979
C -1.5026 1.3291 -1.0949
C 0.3936 0.4415 0.7888
N 1.3905 1.2679 0.0848
C 1.1735 -0.1111 -0.3419
C 2.2218 -1.1402 -0.0631
F 3.1488 -1.1666 -1.0273
F 1.6910 -2.3655 0.0057
F 2.8608 -0.9122 1.0920
H -1.9839 -1.1190 1.7548
H -1.7189 -1.3601 0.0158
H -3.2059 -0.5886 0.6044
H -2.5127 1.6821 -1.2966
H -1.3122 0.4536 -1.7163
H -0.8033 2.1211 -1.3577
H 0.6846 0.0735 1.7674
H 2.2369 1.3323 0.6401
H 0.7298 -0.2311 -1.3202

**CP(C)[C@@H]1N[C@@H]1C1CCC1**

| conformer | shape | relative energy (eV) |
| --- | --- | --- |
| 1 | C1-P2-C4-N5 168°; N5-C6-C7-C8 -164° | 0.000 |
| 2 | C1-P2-C4-N5 -93°; N5-C6-C7-C8 90° | 0.040 |
| 3 | C1-P2-C4-N5 171°; N5-C6-C7-C8 -25° | 0.050 |
| 4 | C1-P2-C4-N5 -106°; N5-C6-C7-C8 89° | 0.105 |

**CP(C)[C@@H]1N[C@@H]1CC(=O)O**

| conformer | shape | relative energy (eV) |
| --- | --- | --- |
| 1 | C1-P2-C4-N5 180°; N5-C6-C7-C8 -148°; C6-C7-C8-O9 7°; C7-C8-O10-H22 -178° | 0.000 |
| 2 | C1-P2-C4-N5 174°; N5-C6-C7-C8 -157°; C6-C7-C8-O9 11°; C7-C8-O10-H22 -178° | 0.027 |
| 3 | C1-P2-C4-N5 -83°; N5-C6-C7-C8 85°; C6-C7-C8-O9 11°; C7-C8-O10-H22 -179° | 0.038 |
| 4 | C1-P2-C4-N5 174°; N5-C6-C7-C8 63°; C6-C7-C8-O9 130°; C7-C8-O10-H22 6°; hydrogen bond O10-H···N5 1.92 Å | 0.044 |

**CP(C)[C@@H]1N[C@H]1CC(=O)O**

| conformer | shape | relative energy (eV) |
| --- | --- | --- |
| 1 | C1-P2-C4-N5 164°; N5-C6-C7-C8 39°; C6-C7-C8-O9 142°; C7-C8-O10-H22 11°; hydrogen bond O10-H···N5 1.77 Å | 0.000 |
| 2 | C1-P2-C4-N5 -96°; N5-C6-C7-C8 153°; C6-C7-C8-O9 0°; C7-C8-O10-H22 180° | 0.009 |
| 3 | C1-P2-C4-N5 -96°; N5-C6-C7-C8 -87°; C6-C7-C8-O9 -14°; C7-C8-O10-H22 179° | 0.043 |
| 4 | C1-P2-C4-N5 -94°; N5-C6-C7-C8 154°; C6-C7-C8-O9 91°; C7-C8-O10-H22 177° | 0.064 |